**Electron affinities of radicals (computed, gas phase, 298.15 K, from a machine-learned potential, ±2 kJ/mol)**

radical,anion,electron affinity (kJ/mol)
COc1ccc(C2CC2C=C[NH])cc1,COc1ccc(C2CC2C=C[NH-])cc1,129